## Bond dissociation enthalpies (calculated, isolated molecules, 298.15 K, from a machine-learned potential, ±0.7 kcal/mol)

### O=C(NC1CNC2CCCC2C1)c1ccccc1

| bond | radicals formed | bond dissociation enthalpy (kcal/mol) |
| --- | --- | --- |
| C-H | O=C(NC1CNC2CCCC2C1)c1cc[c]cc1 + [H] (hydrogen atom) | 112.8 |
| C-H | O=C(NC1CNC2CCCC2C1)c1c[c]ccc1 + [H] (hydrogen atom) | 112.7 |
| C-H | O=C(NC1CNC2CCCC2C1)c1[c]cccc1 + [H] (hydrogen atom) | 110.9 |
| N-H | O=C([N]C1CNC2CCCC2C1)c1ccccc1 + [H] (hydrogen atom) | 106.5 |
| C-C | O=[C]NC1CNC2CCCC2C1 + [c]1ccccc1 (phenyl radical) | 101.5 |
| C-H | O=C(NC1[CH]C2CCCC2NC1)c1ccccc1 + [H] (hydrogen atom) | 99.3 |
| C-H | O=C(NC1CNC2[CH]CCC2C1)c1ccccc1 + [H] (hydrogen atom) | 98.8 |
| C-N | O=[C]c1ccccc1 + [NH]C1CNC2CCCC2C1 | 98.2 |
| C-N | [NH]C(=O)c1ccccc1 + [CH]1CNC2CCCC2C1 | 97.6 |
| C-H | O=C(N[C]1CNC2CCCC2C1)c1ccccc1 + [H] (hydrogen atom) | 97.5 |
| C-H | O=C(NC1CNC2C[CH]CC2C1)c1ccccc1 + [H] (hydrogen atom) | 96.6 |
| N-H | O=C(NC1C[N]C2CCCC2C1)c1ccccc1 + [H] (hydrogen atom) | 96.0 |
| C-H | O=C(NC1CNC2CC[CH]C2C1)c1ccccc1 + [H] (hydrogen atom) | 95.3 |
| C-H | O=C(NC1CNC2CCC[C]2C1)c1ccccc1 + [H] (hydrogen atom) | 94.6 |
| C-H | O=C(NC1[CH]NC2CCCC2C1)c1ccccc1 + [H] (hydrogen atom) | 93.2 |
| C-H | O=C(NC1CN[C]2CCCC2C1)c1ccccc1 + [H] (hydrogen atom) | 91.1 |

### Cc1ccc2ccc(COc3cc(S(C)(=O)=O)n[nH]3)cc2n1

| bond | radicals formed | bond dissociation enthalpy (kcal/mol) |
| --- | --- | --- |
| C-H | Cc1ccc2ccc(COc3[c]c(S(C)(=O)=O)n[nH]3)cc2n1 + [H] (hydrogen atom) | 122.8 |
| C-H | Cc1ccc2ccc(COc3cc(S(C)(=O)=O)n[nH]3)[c]c2n1 + [H] (hydrogen atom) | 115.1 |
| C-H | Cc1ccc2c[c]c(COc3cc(S(C)(=O)=O)n[nH]3)cc2n1 + [H] (hydrogen atom) | 113.7 |
| C-H | Cc1ccc2[c]cc(COc3cc(S(C)(=O)=O)n[nH]3)cc2n1 + [H] (hydrogen atom) | 112.9 |
| C-H | Cc1[c]cc2ccc(COc3cc(S(C)(=O)=O)n[nH]3)cc2n1 + [H] (hydrogen atom) | 112.9 |
| C-H | Cc1c[c]c2ccc(COc3cc(S(C)(=O)=O)n[nH]3)cc2n1 + [H] (hydrogen atom) | 112.5 |
| C-O | Cc1ccc2ccc(C[O])cc2n1 + CS(=O)(=O)c1c[c][nH]n1 | 108.8 |
| C-H | [CH2]S(=O)(=O)c1cc(OCc2ccc3ccc(C)nc3c2)[nH]n1 + [H] (hydrogen atom) | 104.8 |
| C-C | Cc1ccc2cc[c]cc2n1 + [CH2]Oc1cc(S(C)(=O)=O)n[nH]1 | 103.2 |
| C-C | [CH3] (methyl radical) + CS(=O)(=O)c1cc(OCc2ccc3cc[c]nc3c2)[nH]n1 | 99.7 |
| N-H | Cc1ccc2ccc(COC3=CC(S(C)(=O)=O)=N[N]3)cc2n1 + [H] (hydrogen atom) | 99.1 |
| C-H | [CH2]c1ccc2ccc(COc3cc(S(C)(=O)=O)n[nH]3)cc2n1 + [H] (hydrogen atom) | 90.9 |
| C-H | Cc1ccc2ccc([CH]Oc3cc(S(C)(=O)=O)n[nH]3)cc2n1 + [H] (hydrogen atom) | 86.6 |
| C-S | Cc1ccc2ccc(COc3c[c]n[nH]3)cc2n1 + C[S](=O)=O | 84.9 |
| C-S | Cc1ccc2ccc(COc3cc([S](=O)=O)n[nH]3)cc2n1 + [CH3] (methyl radical) | 72.9 |
| C-O | [CH2]c1ccc2ccc(C)nc2c1 + CS(=O)(=O)c1cc([O])[nH]n1 | 47.0 |

### O=[N+]([O-])CS(=O)(=O)NCF

| bond | radicals formed | bond dissociation enthalpy (kcal/mol) |
| --- | --- | --- |
| C-F | [CH2]NS(=O)(=O)C[N+](=O)[O-] + [F] (fluorine atom) | 112.3 |
| N-H | O=[N+]([O-])CS(=O)(=O)[N]CF + [H] (hydrogen atom) | 109.7 |
| C-H | O=[N+]([O-])[CH]S(=O)(=O)NCF + [H] (hydrogen atom) | 101.9 |
| C-H | O=[N+]([O-])CS(=O)(=O)N[CH]F + [H] (hydrogen atom) | 101.8 |
| C-N | [NH]S(=O)(=O)C[N+](=O)[O-] + [CH2]F | 99.4 |
| N-S | O=[N+]([O-])C[S](=O)=O + [NH]CF | 78.5 |
| C-S | [CH2][N+](=O)[O-] + O=[S](=O)NCF | 68.5 |
| C-N | O=[N+][O-] + [CH2]S(=O)(=O)NCF | 55.8 |